## Calculated tautomeric equilibria (gas phase, 298.15 K, machine-learned potential, ±0.02 eV)

tautomer A,tautomer B,ΔH (A to B) (eV),ΔG (A to B) (eV),B at equilibrium (%)
CC(=O)CC=Cc1cccc(F)c1,C=C(O)C=CCc1cccc(F)c1,0.456,0.503,<1
CC(=O)CC=Cc1cccc(F)c1,CC(O)=CC=Cc1cccc(F)c1,0.208,0.230,<1
CC(=O)CC=Cc1cccc(F)c1,C=C(O)CC=Cc1cccc(F)c1,0.487,0.518,<1
CC(=O)CC=Cc1cccc(F)c1,CC(=O)C=CCc1cccc(F)c1,0.026,0.051,12
CC(=O)CC=Cc1cccc(N)c1,C=C(O)C=CCc1cccc(N)c1,0.466,0.503,<1
CC(=O)CC=Cc1cccc(N)c1,C=C(O)CC=Cc1cccc(N)c1,0.490,0.516,<1
CC(=O)CC=Cc1cccc(N)c1,CC(=O)C=CCc1cccc(N)c1,0.006,0.022,30
CC(=O)CC=Cc1cccc(N)c1,CC(O)=CC=Cc1cccc(N)c1,0.215,0.229,<1
CC(=O)CC=Cc1cccc(NC(C)=O)c1,CC(=O)CC=Cc1cccc(N=C(C)O)c1,0.443,0.434,<1
CC(=O)CC=Cc1cccc(NC(C)=O)c1,CC(=O)Nc1cccc(C=CC=C(C)O)c1,0.224,0.207,<1
CC(=O)CC=Cc1cccc(NC(C)=O)c1,C=C(O)Nc1cccc(CC=CC(C)=O)c1,1.096,1.121,<1
CC(=O)CC=Cc1cccc(NC(C)=O)c1,CC(O)=CC=Cc1cccc(N=C(C)O)c1,0.668,0.677,<1